**Computed bond dissociation enthalpies (isolated molecules, 298.15 K, machine-learned potential, ±0.6 kcal/mol)**

COC(=O)c1ccccc1-c1ccccc1:

bond: radicals formed, bond dissociation enthalpy (kcal/mol)
C-O: [CH3] + [O]C(=O)c1ccccc1-c1ccccc1, 86.3
C-O: C[O] + O=[C]c1ccccc1-c1ccccc1, 98.0
C-C: CO[C]=O + [c]1ccccc1-c1ccccc1, 103.8
C-C: COC(=O)c1[c]cccc1 + [c]1ccccc1, 115.0
C-H: [CH2]OC(=O)c1ccccc1-c1ccccc1 + [H], 99.2
C-H: COC(=O)c1[c]cccc1-c1ccccc1 + [H], 114.1
C-H: COC(=O)c1c[c]ccc1-c1ccccc1 + [H], 113.2
C-H: COC(=O)c1cc[c]cc1-c1ccccc1 + [H], 112.7
C-H: COC(=O)c1ccc[c]c1-c1ccccc1 + [H], 113.1
C-H: COC(=O)c1ccccc1-c1[c]cccc1 + [H], 113.0
C-H: COC(=O)c1ccccc1-c1c[c]ccc1 + [H], 112.6
C-H: COC(=O)c1ccccc1-c1cc[c]cc1 + [H], 113.0

O=C(NCO)NC[N+](=O)[O-]:

C-N: O=[C]NC[N+](=O)[O-] + [NH]CO, 99.7
C-N: [NH]C(=O)NC[N+](=O)[O-] + [CH2]O, 96.0
C-O: [CH2]NC(=O)NC[N+](=O)[O-] + [OH], 94.4
C-N: O=[C]NCO + [NH]C[N+](=O)[O-], 96.5
C-N: [NH]C(=O)NCO + [CH2][N+](=O)[O-], 93.8
N-H: O=C([N]CO)NC[N+](=O)[O-] + [H], 106.3
C-H: O=C(N[CH]O)NC[N+](=O)[O-] + [H], 95.5
O-H: [O]CNC(=O)NC[N+](=O)[O-] + [H], 108.0
N-H: O=C([N]C[N+](=O)[O-])NCO + [H], 108.4
C-H: O=C(N[CH][N+](=O)[O-])NCO + [H], 88.2
C-N: [CH2]NC(=O)NCO + O=[N+][O-], 56.4

COC(=O)c1cncn1C(=O)N(C(N)=O)c1cc(C)cc(N)c1:

C-O: [CH3] + Cc1cc(N)cc(N(C(N)=O)C(=O)n2cncc2C([O])=O)c1, 90.4
C-O: C[O] + Cc1cc(N)cc(N(C(N)=O)C(=O)n2cncc2[C]=O)c1, 101.6
C-C: CO[C]=O + Cc1cc(N)cc(N(C(N)=O)C(=O)n2[c]cnc2)c1, 112.2
C-N: COC(=O)C1=CN=C[N]1 + Cc1cc(N)cc(N([C]=O)C(N)=O)c1, 83.3
C-N: COC(=O)c1cncn1[C]=O + Cc1cc(N)cc([N]C(N)=O)c1, 83.5
C-N: COC(=O)c1cncn1C(=O)[N]c1cc(C)cc(N)c1 + N[C]=O, 80.9
C-N: COC(=O)c1cncn1C(=O)N([C]=O)c1cc(C)cc(N)c1 + [NH2], 102.2
C-N: COC(=O)c1cncn1C(=O)[N]C(N)=O + Cc1c[c]cc(N)c1, 108.2
C-C: COC(=O)c1cncn1C(=O)N(C(N)=O)c1c[c]cc(N)c1 + [CH3], 104.2
C-N: COC(=O)c1cncn1C(=O)N(C(N)=O)c1c[c]cc(C)c1 + [NH2], 105.4
C-H: [CH2]OC(=O)c1cncn1C(=O)N(C(N)=O)c1cc(C)cc(N)c1 + [H], 99.6
C-H: COC(=O)c1[c]ncn1C(=O)N(C(N)=O)c1cc(C)cc(N)c1 + [H], 118.1
C-H: COC(=O)c1cn[c]n1C(=O)N(C(N)=O)c1cc(C)cc(N)c1 + [H], 118.2
N-H: COC(=O)c1cncn1C(=O)N(C([NH])=O)c1cc(C)cc(N)c1 + [H], 113.5
C-H: COC(=O)c1cncn1C(=O)N(C(N)=O)c1[c]c(C)cc(N)c1 + [H], 114.4
C-H: [CH2]c1cc(N)cc(N(C(N)=O)C(=O)n2cncc2C(=O)OC)c1 + [H], 91.8
C-H: COC(=O)c1cncn1C(=O)N(C(N)=O)c1cc(C)[c]c(N)c1 + [H], 113.6
N-H: COC(=O)c1cncn1C(=O)N(C(N)=O)c1cc(C)cc([NH])c1 + [H], 91.6
C-H: COC(=O)c1cncn1C(=O)N(C(N)=O)c1[c]c(N)cc(C)c1 + [H], 115.5

CC(C[N+](=O)[O-])CC(C)(C)C:

C-C: [CH3] + CC(C)(C)C[CH]C[N+](=O)[O-], 86.5
C-C: C[CH]CC(C)(C)C + [CH2][N+](=O)[O-], 88.0
C-C: C[CH]C[N+](=O)[O-] + [CH2]C(C)(C)C, 86.7
C-C: [CH2]C(C)C[N+](=O)[O-] + C[C](C)C, 84.9
C-C: C[C](C)CC(C)C[N+](=O)[O-] + [CH3], 84.9
C-H: [CH2]C(C[N+](=O)[O-])CC(C)(C)C + [H], 101.5
C-H: C[C](C[N+](=O)[O-])CC(C)(C)C + [H], 95.3
C-H: CC([CH][N+](=O)[O-])CC(C)(C)C + [H], 96.0
C-H: CC([CH]C(C)(C)C)C[N+](=O)[O-] + [H], 97.6
C-H: [CH2]C(C)(C)CC(C)C[N+](=O)[O-] + [H], 102.0
C-N: [CH2]C(C)CC(C)(C)C + O=[N+][O-], 63.0

CCc1cc(N(C)C)cc([N+](=O)[O-])n1:

C-C: [CH3] + [CH2]c1cc(N(C)C)cc([N+](=O)[O-])n1, 80.2
C-C: [CH2]C + CN(C)c1c[c]nc([N+](=O)[O-])c1, 100.8
C-N: CCc1c[c]cc([N+](=O)[O-])n1 + C[N]C, 99.5
C-N: CCc1cc([N]C)cc([N+](=O)[O-])n1 + [CH3], 76.5
C-H: [CH2]Cc1cc(N(C)C)cc([N+](=O)[O-])n1 + [H], 102.0
C-H: C[CH]c1cc(N(C)C)cc([N+](=O)[O-])n1 + [H], 88.3
C-H: CCc1[c]c(N(C)C)cc([N+](=O)[O-])n1 + [H], 112.6
C-H: [CH2]N(C)c1cc(CC)nc([N+](=O)[O-])c1 + [H], 91.1
C-H: CCc1cc(N(C)C)[c]c([N+](=O)[O-])n1 + [H], 114.1
C-N: CCc1cc(N(C)C)c[c]n1 + O=[N+][O-], 68.1

CC(=O)NC1CC(Cc2ccccc2)CCC1=O:

C-C: [CH3] + O=[C]NC1CC(Cc2ccccc2)CCC1=O, 89.0
C-N: C[C]=O + [NH]C1CC(Cc2ccccc2)CCC1=O, 98.8
C-N: CC([NH])=O + O=C1[CH]CC(Cc2ccccc2)CC1, 90.7
C-C: CC(=O)NC1C[CH]CCC1=O + [CH2]c1ccccc1, 77.9
C-C: [CH2]C1CCC(=O)C(NC(C)=O)C1 + [c]1ccccc1, 103.7
C-H: [CH2]C(=O)NC1CC(Cc2ccccc2)CCC1=O + [H], 98.3
N-H: CC(=O)[N]C1CC(Cc2ccccc2)CCC1=O + [H], 109.4
C-H: CC(=O)N[C]1CC(Cc2ccccc2)CCC1=O + [H], 81.4
C-H: CC(=O)NC1[CH]C(Cc2ccccc2)CCC1=O + [H], 100.1
C-H: CC(=O)NC1C[C](Cc2ccccc2)CCC1=O + [H], 97.8
C-H: CC(=O)NC1CC([CH]c2ccccc2)CCC1=O + [H], 89.0
C-H: CC(=O)NC1CC(Cc2[c]cccc2)CCC1=O + [H], 112.5
C-H: CC(=O)NC1CC(Cc2c[c]ccc2)CCC1=O + [H], 112.5
C-H: CC(=O)NC1CC(Cc2cc[c]cc2)CCC1=O + [H], 112.9
C-H: CC(=O)NC1CC(Cc2ccccc2)[CH]CC1=O + [H], 99.3
C-H: CC(=O)NC1CC(Cc2ccccc2)C[CH]C1=O + [H], 92.4